# Tautomeric equilibria, calculated (gas phase, 298.15 K, ±0.3 to 0.6 kcal/mol)

tautomer A	tautomer B	ΔH (A to B) (kcal/mol)	ΔG (A to B) (kcal/mol)	B at equilibrium (%)
OC=C1C=Nc2ccccc21	O=Cc1c[nH]c2ccccc12	-15.8	-15.6	>99
O=CC1C=Nc2ccccc21	O=Cc1c[nH]c2ccccc12	-16.7	-16.1	>99
OC(S)=C1CC1	O=C(S)C1CC1	-30.9	-30.2	>99
OC(=S)C1CC1	O=C(S)C1CC1	-4.5	-5.0	>99
CS(=O)(=O)c1ccc2[nH]cnc2c1	CS(=O)(=O)c1ccc2nc[nH]c2c1	-0.2	-0.2	59
C=C(O)OCCC#CC	CC#CCCOC(C)=O	-25.6	-26.0	>99
C=C(C)CC(C)OC(O)=CCF	C=C(C)CC(C)OC(=O)CCF	-24.5	-25.0	>99
C=C(O)Nc1cccc(OCCN)c1	CC(=O)Nc1cccc(OCCN)c1	-24.7	-25.2	>99
CC(O)=Nc1cccc(OCCN)c1	CC(=O)Nc1cccc(OCCN)c1	-10.8	-11.5	>99
CCC1CC(SC)CC=C1O	CCC1CC(SC)CCC1=O	-10.2	-9.9	>99
CCC1=C(O)CCC(SC)C1	CCC1CC(SC)CCC1=O	-8.8	-8.3	>99
CC=c1cnc(=C(O)OC)cn1	CCc1cnc(C(=O)OC)cn1	-29.8	-29.8	>99
CC=C1C=NC(C(=O)OC)C=N1	CCc1cnc(C(=O)OC)cn1	-25.7	-25.8	>99
N#CC1CCC(=CO)C1	N#CC1CCC(C=O)C1	-7.2	-7.1	>99
CC(C)(C)c1nc(=S)cc[nH]1	CC(C)(C)c1nccc(S)n1	-10.0	-9.9	>99
CC(C)(C)c1nccc(=S)[nH]1	CC(C)(C)c1nccc(S)n1	0.3	0.0	49
OCC=CCC(O)=CBr	O=C(C=CCCO)CBr	-9.7	-9.9	>99
OCCC=CC(O)=CBr	O=C(C=CCCO)CBr	-6.9	-7.0	>99
OCC=CC=C(O)CBr	O=C(C=CCCO)CBr	-5.8	-5.9	>99
O=C(CBr)CC=CCO	O=C(C=CCCO)CBr	-2.8	-3.4	>99
C=C(O)OC=CCS(C)(=O)=O	CC(=O)OC=CCS(C)(=O)=O	-23.7	-25.2	>99